**Computed conformers (gas phase, atoms numbered as in the SMILES, hydrogens last, ±0.4 kJ/mol)**

CC(C)[C@H]1CCCC[C@@H]1[C@H](C)c1cn[nH]n1:

conformer: shape, relative energy (kJ/mol)
- 1: C1-C2-C4-C5 -66°; C8-C9-C10-C11 60°; C9-C10-C12-C13 80°; C2 on C4 equatorial; C10 on C9 equatorial, 0.0
- 2: C1-C2-C4-C5 60°; C8-C9-C10-C11 58°; C9-C10-C12-C13 -105°; C2 on C4 equatorial; C10 on C9 equatorial, 2.1
- 3: C1-C2-C4-C5 -80°; C8-C9-C10-C11 53°; C9-C10-C12-C13 25°; C2 on C4 equatorial; C10 on C9 equatorial, 17.6
- 4: C1-C2-C4-C5 -48°; C8-C9-C10-C11 75°; C9-C10-C12-C13 94°, 21.2
- 5: C1-C2-C4-C5 168°; C8-C9-C10-C11 57°; C9-C10-C12-C13 -97°, 21.6

CC(C)[C@H]1CCCC[C@@H]1CC[C@]1([N+](=O)[O-])CCNC1:

- 1: C1-C2-C4-C5 49°; C8-C9-C10-C11 59°; C9-C10-C11-C12 171°; C10-C11-C12-N13 61°; C11-C12-N13-O14 63°; C2 on C4 axial; C10 on C9 axial, 0.0
- 2: C1-C2-C4-C5 52°; C8-C9-C10-C11 65°; C9-C10-C11-C12 59°; C10-C11-C12-N13 -82°; C11-C12-N13-O14 -59°; C2 on C4 axial; C10 on C9 axial, 9.0
- 3: C1-C2-C4-C5 -68°; C8-C9-C10-C11 57°; C9-C10-C11-C12 176°; C10-C11-C12-N13 64°; C11-C12-N13-O14 -129°, 12.6
- 4: C1-C2-C4-C5 169°; C8-C9-C10-C11 56°; C9-C10-C11-C12 172°; C10-C11-C12-N13 62°; C11-C12-N13-O14 -114°, 13.5
- 5: C1-C2-C4-C5 -69°; C8-C9-C10-C11 58°; C9-C10-C11-C12 179°; C10-C11-C12-N13 -173°; C11-C12-N13-O14 83°, 19.2

CC(C)[C@H]1CCCC[C@@H]1CC[C@@]1([N+](=O)[O-])CCNC1:

- 1: C1-C2-C4-C5 53°; C8-C9-C10-C11 61°; C9-C10-C11-C12 171°; C10-C11-C12-N13 -64°; C11-C12-N13-O14 -52°; C2 on C4 axial; C10 on C9 axial, 0.0
- 2: C1-C2-C4-C5 45°; C8-C9-C10-C11 58°; C9-C10-C11-C12 173°; C10-C11-C12-N13 -64°; C11-C12-N13-O14 -34°, 7.5
- 3: C1-C2-C4-C5 163°; C8-C9-C10-C11 165°; C9-C10-C11-C12 179°; C10-C11-C12-N13 63°; C11-C12-N13-O14 -142°, 9.3
- 4: C1-C2-C4-C5 37°; C8-C9-C10-C11 -74°; C9-C10-C11-C12 175°; C10-C11-C12-N13 -64°; C11-C12-N13-O14 -51°; C2 on C4 axial; C10 on C9 axial, 15.5
- 5: C1-C2-C4-C5 43°; C8-C9-C10-C11 65°; C9-C10-C11-C12 57°; C10-C11-C12-N13 154°; C11-C12-N13-O14 -87°; C2 on C4 axial; C10 on C9 axial, 16.0